# Geometry (computed, gas phase, Å, at the energy minimum)

## C#Cc1cnc(C(C)(C)C)cn1, C10H12N2

Rotational constants (GHz): 2.635, 0.509, 0.470

24
C10H12N2
C 1.774 -0.387 1.358
C -1.943 1.313 0.683
C -0.006 -0.052 -0.025
N 0.824 0.424 0.914
H -2.448 0.449 1.116
H 4.644 -3.806 2.225
N 1.106 -2.180 -0.060
C -0.401 2.139 -1.101
C 3.862 -3.203 1.836
C 0.153 -1.357 -0.496
C -1.971 0.262 -1.578
H -1.401 -0.028 -2.461
H 0.233 2.615 -0.355
H -1.328 1.775 1.453
C 2.970 -2.530 1.382
H -1.156 2.854 -1.430
H 0.217 1.874 -1.960
H -2.701 2.028 0.362
H -2.491 -0.617 -1.196
C 1.926 -1.691 0.876
H -2.724 0.984 -1.892
C -1.082 0.899 -0.514
H 2.445 -0.005 2.116
H -0.503 -1.759 -1.254

## c1cnc2c(c1)SCS2, C6H5NS2

Rotational constants (GHz): 2.215, 1.174, 0.780

14
C6H5NS2
N 1.428 -0.141 1.096
C -0.548 0.197 -0.245
S 1.806 0.895 -1.340
H 0.588 -0.307 -3.037
H -2.427 -0.343 0.646
S -1.110 0.844 -1.770
H 1.130 -0.885 2.989
H 0.596 1.452 -3.327
C 0.839 0.235 -0.026
H -1.336 -1.065 2.780
C 0.505 0.673 -2.574
C -1.355 -0.284 0.771
C 0.631 -0.588 2.077
C -0.747 -0.683 1.960